Bond lengths and angles (calculated, gas phase, atoms numbered as in the SMILES, hydrogens last)

C[Si](C)(C)C(C(=O)O)C(=O)O

bond: length (Å)
C1-Si2: 1.855
Si2-C3: 1.862
Si2-C4: 1.859
Si2-C5: 1.939
C5-C6: 1.482
C6=O7: 1.216
C6-O8: 1.339
C5-C9: 1.515
C9=O10: 1.203
C9-O11: 1.334

angle: value (degrees)
C1-Si2-C3: 111.8
C1-Si2-C4: 112.3
C1-Si2-C5: 106.3
C3-Si2-C4: 110.9
C3-Si2-C5: 107.8
C4-Si2-C5: 107.3
Si2-C5-C6: 109.6
Si2-C5-C9: 106.6
C6-C5-C9: 116.1
C5-C6-O7: 125.5
C5-C6-O8: 112.9
O7-C6-O8: 121.6
C5-C9-O10: 121.0
C5-C9-O11: 117.3

O=Cc1cccc(/C=C/CO)c1

bond: length (Å)
O1=C2: 1.210
C2-C3: 1.478
C3:C4: 1.390
C4:C5: 1.393
C5:C6: 1.386
C6:C7: 1.404
C7-C8: 1.468
C8=C9: 1.338
C9-C10: 1.493
C10-O11: 1.422
C7:C12: 1.392
C12:C3: 1.395

angle: value (degrees)
O1-C2-C3: 124.4
C2-C3-C4: 119.4
C2-C3-C12: 120.4
C4-C3-C12: 120.2
C3-C4-C5: 119.6
C4-C5-C6: 120.0
C5-C6-C7: 121.1
C6-C7-C8: 122.8
C6-C7-C12: 118.3
C8-C7-C12: 118.9
C7-C8-C9: 126.7
C8-C9-C10: 122.9
C9-C10-O11: 111.8
C7-C12-C3: 120.8

C=CCC1=C[C@@H]1O

bond: length (Å)
C1=C2: 1.331
C2-C3: 1.498
C3-C4: 1.482
C4=C5: 1.308
C5-C6: 1.480
C6-O7: 1.412
C6-C4: 1.481

angle: value (degrees)
C1-C2-C3: 124.0
C2-C3-C4: 112.5
C3-C4-C5: 149.5
C3-C4-C6: 146.6
C5-C4-C6: 63.8
C4-C5-C6: 63.8
C5-C6-O7: 121.8
C5-C6-C4: 52.4
O7-C6-C4: 121.6

CC(C)[C@@H]1SCC[C@@H]2CCN[C@@H]21

bond: length (Å)
C1-C2: 1.526
C2-C3: 1.525
C2-C4: 1.537
C4-S5: 1.820
S5-C6: 1.805
C6-C7: 1.518
C7-C8: 1.527
C8-C9: 1.529
C9-C10: 1.547
C10-N11: 1.477
N11-C12: 1.463
C12-C4: 1.524
C12-C8: 1.538

angle: value (degrees)
C1-C2-C3: 109.9
C1-C2-C4: 111.1
C3-C2-C4: 111.3
C2-C4-S5: 108.6
C2-C4-C12: 113.6
S5-C4-C12: 111.4
C4-S5-C6: 97.9
S5-C6-C7: 111.6
C6-C7-C8: 113.0
C7-C8-C9: 110.7
C7-C8-C12: 114.0
C9-C8-C12: 100.0
C8-C9-C10: 103.7
C9-C10-N11: 106.9

CC(C)[C@@H]1SCC[C@H]2CCN[C@@H]21

bond: length (Å)
C1-C2: 1.526
C2-C3: 1.525
C2-C4: 1.540
C4-S5: 1.825
S5-C6: 1.814
C6-C7: 1.524
C7-C8: 1.516
C8-C9: 1.525
C9-C10: 1.538
C10-N11: 1.481
N11-C12: 1.463
C12-C4: 1.530
C12-C8: 1.522

angle: value (degrees)
C1-C2-C3: 108.8
C1-C2-C4: 109.1
C3-C2-C4: 116.0
C2-C4-S5: 115.5
C2-C4-C12: 117.7
S5-C4-C12: 108.2
C4-S5-C6: 102.3
S5-C6-C7: 113.8
C6-C7-C8: 110.8
C7-C8-C9: 116.7
C7-C8-C12: 112.1
C9-C8-C12: 100.8
C8-C9-C10: 103.3
C9-C10-N11: 105.4

CC(C)[C@@H]1SCC[C@H]2CCN[C@H]21

bond: length (Å)
C1-C2: 1.525
C2-C3: 1.525
C2-C4: 1.534
C4-S5: 1.819
S5-C6: 1.804
C6-C7: 1.520
C7-C8: 1.525
C8-C9: 1.534
C9-C10: 1.545
C10-N11: 1.478
N11-C12: 1.470
C12-C4: 1.531
C12-C8: 1.542

angle: value (degrees)
C1-C2-C3: 110.5
C1-C2-C4: 111.2
C3-C2-C4: 113.5
C2-C4-S5: 110.8
C2-C4-C12: 113.3
S5-C4-C12: 110.5
C4-S5-C6: 96.8
S5-C6-C7: 111.3
C6-C7-C8: 113.6
C7-C8-C9: 115.4
C7-C8-C12: 117.4
C9-C8-C12: 102.5
C8-C9-C10: 104.2
C9-C10-N11: 107.4